# Electron affinities of radicals (computed, isolated molecules, 298.15 K, from a machine-learned potential, ±2 kJ/mol)

radical	anion	electron affinity (kJ/mol)
[CH2]C(=O)c1cc([N+](=O)[O-])n[nH]1	[CH2-]C(=O)c1cc([N+](=O)[O-])n[nH]1	284.2
CC(=O)C1=CC([N+](=O)[O-])=N[N]1	CC(=O)c1cc([N+](=O)[O-])n[n-]1	443.7